Computed bonds broken and formed (isolated molecules, 298.15 K, bond dissociation enthalpies in kJ/mol, from a machine-learned potential, ±2 kJ/mol):

CC(=O)OCN(C)C(=O)CN(C)C + N -> CN(C)CN + CC(=O)OCN(C)C=O
Broken: C-C in CC(=O)OCN(C)C(=O)CN(C)C 327.7, N-H in N 448.6
Formed: C-N in CN(C)CN 336.0, C-H in CC(=O)OCN(C)C=O 400.4
ΔH = 776.3 - 736.4 = 39.9 kJ/mol

OB(O)C1CCCO1 + ClCl -> Cl + OB(O)C1(Cl)CCCO1
Broken: H-C in OB(O)C1CCCO1 346.5, Cl-Cl in ClCl 242.0
Formed: H-Cl in Cl 431.1, C-Cl in OB(O)C1(Cl)CCCO1 304.7
ΔH = 588.5 - 735.8 = -147.3 kJ/mol

C=Cc1ccc2ccc(-c3ccccc3)nc2c1 + [H][H] -> C=C + c1ccc(-c2ccc3ccccc3n2)cc1
Broken: C-C in C=Cc1ccc2ccc(-c3ccccc3)nc2c1 485.8, H-H in [H][H] 435.4
Formed: C-H in C=C 462.1, C-H in c1ccc(-c2ccc3ccccc3n2)cc1 471.4
ΔH = 921.2 - 933.5 = -12.3 kJ/mol

CC=CO[N+](=O)[O-] + [H][H] -> CC=CO + O=[NH+][O-]
Broken: O-N in CC=CO[N+](=O)[O-] 54.7, H-H in [H][H] 435.4
Formed: O-H in CC=CO 340.0, N-H in O=[NH+][O-] 294.5
ΔH = 490.1 - 634.5 = -144.4 kJ/mol

CC(O)(O)CCCO + OO -> CC(O)(O)O + OCCCO
Broken: C-C in CC(O)(O)CCCO 377.3, O-O in OO 209.5
Formed: C-O in CC(O)(O)O 432.4, C-O in OCCCO 401.1
ΔH = 586.8 - 833.5 = -246.7 kJ/mol